# Computed geometry and vibrations (isolated molecules, Å, at the energy minimum)

## NS(=O)(=O)c1ncc2cc(NO)cc(F)c2n1, C8H7FN4O3S

24
C8H7FN4O3S
C 0.1371 -0.9245 2.3621
N 0.6823 -0.7766 -1.2524
N -0.3763 1.1875 -2.1251
H 2.5628 -1.6183 -3.1917
H -2.4029 1.7109 4.3813
C -0.6264 0.2528 2.5718
H -1.3652 2.4232 -0.8276
O -1.4941 1.8071 4.0852
H 1.1605 -2.5033 -3.4362
N 1.7272 -1.7277 -3.7485
H -1.5196 1.9750 1.6819
C 0.5581 -1.2464 1.1078
H 0.3830 -1.5777 3.1881
O -0.2975 -0.6456 -4.6186
N -1.0774 0.4704 3.8845
C -0.9495 1.0738 1.5204
C -0.7882 1.5104 -0.9241
S 0.8784 -0.3491 -3.8755
C -0.5103 0.7271 0.2251
H -0.3400 0.2988 4.5563
O 1.7886 0.6729 -4.2620
C 0.3437 0.0444 -2.2075
C 0.2506 -0.4347 -0.0099
F 1.2752 -2.3503 0.9146

Vibrational wavenumbers, cm⁻¹: 19, 43, 101, 108, 140, 158, 181, 231, 236, 242, 279, 296, 338, 352, 394, 413, 443, 460, 476, 503, 531, 550, 569, 599, 605, 641, 688, 724, 728, 790, 818, 850, 873, 888, 896, 922, 976, 1010, 1062, 1104, 1128, 1167, 1186, 1208, 1256, 1273, 1324, 1381, 1399, 1406, 1431, 1452, 1460, 1510, 1529, 1603, 1614, 1632, 1687, 3163, 3197, 3226, 3522, 3537, 3646, 3818
Zero-point energy: 102.9 kcal/mol
Entropy at 298.15 K (vibrations below 60 cm^-1 counted as 60): 504.4 J/(mol K)
Rotational constants (GHz): 1.079, 0.220, 0.190

## NS(=O)(=O)c1ncc[nH]1, C3H5N3O2S

14
C3H5N3O2S
N -0.8060 -0.8149 -0.8253
C -0.4291 -0.5936 -2.1225
N 1.0418 0.4110 -0.7387
H -1.6094 -1.3132 -0.4826
H 1.1600 1.5866 2.0503
N 0.2249 1.2476 2.2312
C 0.7102 0.1655 -2.0485
C 0.1110 -0.1958 -0.0439
S 0.0105 -0.2729 1.7078
O 1.1075 -1.0305 2.1933
H -0.9868 -0.9788 -2.9552
O -1.3430 -0.6392 1.9719
H -0.4971 1.8816 1.9208
H 1.3056 0.5464 -2.8584

Vibrational wavenumbers, cm⁻¹: 43, 131, 162, 288, 318, 356, 412, 462, 523, 592, 598, 655, 687, 715, 765, 883, 896, 928, 979, 1098, 1102, 1123, 1177, 1204, 1268, 1392, 1430, 1459, 1487, 1554, 1599, 3267, 3292, 3531, 3646, 3654
Zero-point energy: 62.4 kcal/mol
Entropy at 298.15 K (vibrations below 60 cm^-1 counted as 60): 372.2 J/(mol K)
Rotational constants (GHz): 3.244, 1.101, 0.985

## NS(=O)(=O)c1ncccc1O, C5H6N2O3S

17
C5H6N2O3S
N -1.1276 -0.4973 -0.4272
S -0.6250 1.4336 1.2592
H 1.9111 1.0066 1.2792
O 2.2267 0.1879 0.8583
C -0.1242 0.0668 0.2472
H -1.0385 2.8084 -0.4356
H -1.6910 -1.9999 -1.7051
H 2.4713 -1.8855 -0.6179
C 1.4594 -1.5100 -0.5723
C 0.4228 -2.1068 -1.2592
C 1.2007 -0.3790 0.2085
N -1.5502 2.3861 0.3259
H -2.3916 1.9123 0.0255
C -0.8605 -1.5637 -1.1682
O 0.5711 2.1778 1.5472
O -1.4522 0.9438 2.3032
H 0.5975 -2.9811 -1.8688

Vibrational wavenumbers, cm⁻¹: 50, 111, 199, 214, 272, 308, 323, 370, 448, 467, 499, 520, 563, 571, 593, 653, 699, 720, 760, 825, 862, 899, 945, 1000, 1067, 1098, 1113, 1141, 1186, 1251, 1277, 1328, 1372, 1418, 1480, 1513, 1600, 1624, 1641, 3192, 3205, 3218, 3528, 3589, 3642
Zero-point energy: 76.3 kcal/mol
Entropy at 298.15 K (vibrations below 60 cm^-1 counted as 60): 399.1 J/(mol K)
Rotational constants (GHz): 1.813, 0.856, 0.658

## NS(=O)(=O)c1nccn1/C=C/c1ccccc1NCc1ccc[nH]1, C16H17N5O2S

41
C16H17N5O2S
C 2.3067 1.6894 -1.7475
N 3.4475 1.8353 -2.3784
H 3.0012 4.4654 -1.5055
H 2.3215 -1.1551 -3.2291
H -2.0223 -2.1367 -3.4658
C -4.1685 -2.1614 -0.8650
N -1.1917 -0.6976 0.7836
C 3.5992 0.6687 -3.0892
N 1.6978 0.4970 -2.0083
H 0.1242 -1.4484 -2.8746
C -1.5886 -0.7582 2.1842
C -2.3994 -1.9934 -2.4610
C -0.2471 -0.9453 -1.9891
C 0.4592 0.0729 -1.4835
C 1.1459 -0.2186 4.6497
C -3.6976 -2.3738 -2.1533
H -5.1787 -2.4404 -0.6010
H 1.7558 -0.4111 5.5146
C -3.3411 -1.6104 0.1063
S 1.6083 2.9462 -0.7260
H 4.4654 0.4949 -3.7017
H 0.2590 1.3311 2.0152
C 1.2982 0.8278 3.7736
O 1.4191 2.3833 0.5745
C 2.5372 -0.1646 -2.8756
H 2.0151 1.6283 3.7437
C -2.0284 -1.2330 -0.1929
H -4.3287 -2.8221 -2.9062
O 0.5171 3.5254 -1.4283
H -0.2254 -0.9646 0.6558
H 3.6035 3.6948 -0.1448
C -0.4410 -0.3840 3.0546
H -1.9265 -1.7579 2.4784
N 2.7798 4.0528 -0.6091
N 0.3274 0.7246 2.8158
H 0.1126 0.6673 -0.6543
H -2.4291 -0.0744 2.3278
C -1.5604 -1.3935 -1.5194
C 0.0452 -0.9916 4.1892
H -3.7203 -1.4809 1.1084
H -0.3518 -1.8881 4.6341

Vibrational wavenumbers, cm⁻¹: 23, 29, 42, 49, 63, 70, 73, 100, 121, 127, 146, 172, 186, 216, 228, 245, 275, 286, 316, 330, 358, 393, 413, 430, 458, 489, 509, 535, 561, 570, 588, 607, 610, 630, 634, 638, 688, 704, 710, 730, 736, 749, 761, 761, 798, 809, 848, 858, 876, 878, 878, 898, 904, 907, 935, 952, 976, 984, 989, 1016, 1047, 1073, 1092, 1096, 1110, 1120, 1135, 1142, 1157, 1171, 1181, 1213, 1221, 1237, 1263, 1270, 1301, 1314, 1319, 1334, 1345, 1354, 1375, 1411, 1413, 1423, 1450, 1474, 1479, 1495, 1503, 1514, 1522, 1540, 1544, 1606, 1623, 1624, 1651, 1702, 2999, 3041, 3158, 3171, 3189, 3209, 3218, 3242, 3242, 3256, 3267, 3276, 3293, 3527, 3540, 3628, 3633
Zero-point energy: 202.4 kcal/mol
Entropy at 298.15 K (vibrations below 60 cm^-1 counted as 60): 640.8 J/(mol K)
Rotational constants (GHz): 0.249, 0.178, 0.121

## NS(=O)(=O)c1nccnc1OC(F)(F)F, C5H4F3N3O3S

19
C5H4F3N3O3S
F 1.5194 -2.9701 2.0434
C -0.1629 0.6362 -0.0209
H -0.9912 -1.2732 -3.1277
H 0.3374 3.5019 0.4777
F 1.8553 -2.9454 -0.0758
C 0.0958 -0.7409 -0.1455
O 0.6650 -1.3456 0.9291
F -0.0889 -3.4366 0.7028
C 0.9799 -2.6781 0.8789
N -0.7140 1.3115 -1.0086
H -1.4631 1.1864 -2.9341
H -1.1937 3.1674 1.0956
O -0.6009 1.0080 2.4982
O 1.6664 1.5046 1.5831
N -0.1919 -1.4140 -1.2301
C -0.7520 -0.7206 -2.2307
N -0.1968 3.0542 1.2082
C -1.0126 0.6312 -2.1251
S 0.2487 1.5230 1.4816

Vibrational wavenumbers, cm⁻¹: 26, 40, 64, 91, 115, 172, 187, 241, 281, 287, 366, 373, 414, 435, 452, 508, 528, 546, 579, 581, 625, 628, 659, 712, 774, 800, 866, 874, 903, 958, 988, 1090, 1096, 1138, 1197, 1203, 1230, 1260, 1267, 1295, 1340, 1431, 1435, 1486, 1591, 1600, 1616, 3200, 3217, 3541, 3654
Zero-point energy: 71.4 kcal/mol
Entropy at 298.15 K (vibrations below 60 cm^-1 counted as 60): 479.8 J/(mol K)
Rotational constants (GHz): 0.831, 0.448, 0.327

## NS(=O)(=O)c1nccnc1S(=O)(=O)c1cccc2c1CCCC2, C14H15N3O4S2

38
C14H15N3O4S2
H -1.3756 0.6913 -4.1142
H -2.0433 -2.6047 4.1854
C 0.1866 -0.4563 2.0721
H 1.0585 0.8109 -4.2440
H 3.1011 -3.0270 2.9710
H -1.2669 2.3635 -3.6103
C -2.4278 1.9268 -1.0888
C -1.6473 -0.6287 3.4064
H -1.7255 0.2752 0.0708
O 1.7579 -2.1800 0.0244
H -2.8190 0.1473 -2.2202
H -3.3553 1.9430 -0.5166
H -2.1481 2.9664 -1.2782
C 2.2866 0.5060 -2.5198
C -1.4133 -1.9877 3.5598
C 1.1495 0.7078 -0.4250
S 1.3358 0.7445 1.3289
H 3.1845 0.3117 -3.0878
O 0.9299 2.0217 1.8175
C -2.6110 1.2034 -2.4125
O 2.6486 0.2541 1.6612
S 1.6552 -2.7916 1.3053
C 1.0923 0.7851 -3.1620
C -1.3407 1.3381 -3.2364
C -0.0859 1.0273 -2.4526
C -0.0743 1.0030 -1.0521
H 3.2217 0.2127 -0.6014
H -3.4586 1.6038 -2.9685
C -1.3437 1.2441 -0.2673
O 1.3278 -4.1615 1.4684
N -0.8349 0.1321 2.6782
N 3.0415 -2.5320 2.0941
H 3.2997 -1.5512 2.1205
H -2.4846 -0.1384 3.8833
H -1.1231 1.8187 0.6297
C 0.3875 -1.8448 2.1765
C 2.3166 0.4557 -1.1347
N -0.4027 -2.5905 2.9387

Vibrational wavenumbers, cm⁻¹: 18, 37, 53, 82, 88, 107, 114, 154, 161, 185, 196, 220, 246, 260, 276, 302, 310, 326, 346, 348, 386, 412, 444, 458, 461, 476, 489, 495, 507, 540, 563, 577, 584, 592, 612, 632, 651, 695, 716, 792, 794, 802, 816, 839, 847, 884, 897, 905, 919, 949, 979, 998, 1000, 1016, 1068, 1080, 1085, 1109, 1110, 1112, 1150, 1163, 1179, 1189, 1196, 1202, 1213, 1216, 1221, 1244, 1251, 1287, 1312, 1326, 1366, 1373, 1377, 1380, 1385, 1404, 1443, 1458, 1473, 1483, 1485, 1498, 1500, 1507, 1574, 1578, 1586, 1619, 1640, 3012, 3020, 3028, 3035, 3074, 3088, 3090, 3118, 3171, 3188, 3204, 3205, 3233, 3487, 3639
Zero-point energy: 181.5 kcal/mol
Entropy at 298.15 K (vibrations below 60 cm^-1 counted as 60): 599.0 J/(mol K)
Rotational constants (GHz): 0.354, 0.199, 0.169